Electron affinities of radicals (calculated, isolated molecules, 298.15 K, ±1.9 kJ/mol)

radical: anion | electron affinity (kJ/mol)
C=CC1CCN([NH])C1: C=CC1CCN([NH-])C1 | 19
CN([C](C=O)NCC1CCc2[nH]cnc21)c1ccccc1: CN(c1ccccc1)[C-](C=O)NCC1CCc2[nH]cnc21 | 135
[NH]CNC(=O)CS: [NH-]CNC(=O)CS | 161
NCNC(=O)[CH]S: NCNC(=O)[CH-]S | 169
O=C(O)[C]1CCCC(CNCOc2ccc(OC(F)(F)F)s2)C1: O=C(O)[C-]1CCCC(CNCOc2ccc(OC(F)(F)F)s2)C1 | 170
CN(c1ccccc1)C(C=O)[N]CC1CCc2[nH]cnc21: CN(c1ccccc1)C(C=O)[N-]CC1CCc2[nH]cnc21 | 192
CN(c1ccccc1)C(C=O)NCC1CCC2=C1N=C[N]2: CN(c1ccccc1)C(C=O)NCC1CCc2[n-]cnc21 | 261
NCNC(=O)C[S]: NCNC(=O)C[S-] | 262
OB(O)C1=NC=C[N]1: OB(O)c1ncc[n-]1 | 287
NC[N]C(=O)CS: NC[N-]C(=O)CS | 312
[O]B(O)c1ncc[nH]1: [O-]B(O)c1ncc[nH]1 | 335
[O]C(=O)C1CCCC(CNCOc2ccc(OC(F)(F)F)s2)C1: O=C([O-])C1CCCC(CNCOc2ccc(OC(F)(F)F)s2)C1 | 360